Reaction enthalpies from bond strengths (calculated, gas phase, 298.15 K, bond dissociation enthalpies in kJ/mol, ±3 kJ/mol)

COc1ccc(C=C=CC(C)C)cc1 + water (O) → 2-propanol (CC(C)O) + C=C=Cc1ccc(OC)cc1; broken C-C in COc1ccc(C=C=CC(C)C)cc1 301, O-H in water (O) 496; formed C-O in 2-propanol (CC(C)O) 399, C-H in C=C=Cc1ccc(OC)cc1 350; ΔH 797 - 749 = 48 kJ/mol